**Reaction enthalpies from bond strengths (calculated, isolated molecules, 298.15 K, bond dissociation enthalpies in kcal/mol, machine-learned potential, ±0.5 kcal/mol)**

CNC(=O)NCCl + OO -> CNC(=O)O + ONCCl; broken C-N in CNC(=O)NCCl 94.2, O-O in OO 50.1; formed C-O in CNC(=O)O 109.2, N-O in ONCCl 64.2; ΔH 144.3 - 173.4 = -29.1 kcal/mol